# Reaction enthalpies from bond strengths (calculated, isolated molecules, 298.15 K, bond dissociation enthalpies in kJ/mol, ±2 kJ/mol)

C=CCC(S)(OC)OC + ClCl → C=CC(Cl)C(S)(OC)OC + Cl: ΔH -114.3 kJ/mol
  broken: C-H in C=CCC(S)(OC)OC 359.5, Cl-Cl in ClCl 242.0
  formed: C-Cl in C=CC(Cl)C(S)(OC)OC 284.7, H-Cl in Cl 431.1